Bond lengths and angles (calculated, isolated molecules, atoms numbered as in the SMILES, hydrogens last)

O=C(O)[SiH2]Cc1cccs1:

{"bond": "O1=C2", "length_angstrom": 1.209}
{"bond": "C2-O3", "length_angstrom": 1.350}
{"bond": "C2-Si4", "length_angstrom": 1.914}
{"bond": "Si4-C5", "length_angstrom": 1.870}
{"bond": "C5-C6", "length_angstrom": 1.498}
{"bond": "C6:C7", "length_angstrom": 1.369}
{"bond": "C7:C8", "length_angstrom": 1.423}
{"bond": "C8:C9", "length_angstrom": 1.364}
{"bond": "C9:S10", "length_angstrom": 1.714}
{"bond": "S10:C6", "length_angstrom": 1.723}
{"bond": "O3-H11", "length_angstrom": 0.969}
{"bond": "Si4-H12", "length_angstrom": 1.472}
{"bond": "Si4-H13", "length_angstrom": 1.476}
{"bond": "C5-H14", "length_angstrom": 1.091}
{"bond": "C5-H15", "length_angstrom": 1.091}
{"bond": "C7-H16", "length_angstrom": 1.080}
{"bond": "C8-H17", "length_angstrom": 1.079}
{"bond": "C9-H18", "length_angstrom": 1.076}

{"angle": "O1-C2-O3", "value_degrees": 122.1}
{"angle": "O1-C2-Si4", "value_degrees": 122.9}
{"angle": "O3-C2-Si4", "value_degrees": 115.0}
{"angle": "C2-Si4-C5", "value_degrees": 105.7}
{"angle": "Si4-C5-C6", "value_degrees": 111.0}
{"angle": "C5-C6-C7", "value_degrees": 128.2}
{"angle": "C5-C6-S10", "value_degrees": 121.1}
{"angle": "C7-C6-S10", "value_degrees": 110.7}
{"angle": "C6-C7-C8", "value_degrees": 112.9}
{"angle": "C7-C8-C9", "value_degrees": 112.6}
{"angle": "C8-C9-S10", "value_degrees": 111.3}
{"angle": "C9-S10-C6", "value_degrees": 92.5}

O=CC[SiH2]C1CCC1:

{"bond": "O1=C2", "length_angstrom": 1.210}
{"bond": "C2-C3", "length_angstrom": 1.490}
{"bond": "C3-Si4", "length_angstrom": 1.892}
{"bond": "Si4-C5", "length_angstrom": 1.856}
{"bond": "C5-C6", "length_angstrom": 1.558}
{"bond": "C6-C7", "length_angstrom": 1.542}
{"bond": "C7-C8", "length_angstrom": 1.543}
{"bond": "C8-C5", "length_angstrom": 1.558}
{"bond": "C2-H9", "length_angstrom": 1.106}
{"bond": "C3-H10", "length_angstrom": 1.090}
{"bond": "C3-H11", "length_angstrom": 1.092}
{"bond": "Si4-H12", "length_angstrom": 1.479}
{"bond": "Si4-H13", "length_angstrom": 1.481}
{"bond": "C5-H14", "length_angstrom": 1.092}
{"bond": "C6-H15", "length_angstrom": 1.091}
{"bond": "C6-H16", "length_angstrom": 1.086}
{"bond": "C7-H17", "length_angstrom": 1.089}
{"bond": "C7-H18", "length_angstrom": 1.088}
{"bond": "C8-H19", "length_angstrom": 1.091}
{"bond": "C8-H20", "length_angstrom": 1.088}

{"angle": "O1-C2-C3", "value_degrees": 124.4}
{"angle": "C2-C3-Si4", "value_degrees": 110.8}
{"angle": "C3-Si4-C5", "value_degrees": 111.6}
{"angle": "Si4-C5-C6", "value_degrees": 119.0}
{"angle": "Si4-C5-C8", "value_degrees": 118.3}
{"angle": "C6-C5-C8", "value_degrees": 87.5}
{"angle": "C5-C6-C7", "value_degrees": 88.4}
{"angle": "C6-C7-C8", "value_degrees": 88.6}
{"angle": "C7-C8-C5", "value_degrees": 88.4}

O=CC[SiH2][C@@H]1CO1:

{"bond": "O1=C2", "length_angstrom": 1.208}
{"bond": "C2-C3", "length_angstrom": 1.496}
{"bond": "C3-Si4", "length_angstrom": 1.883}
{"bond": "Si4-C5", "length_angstrom": 1.863}
{"bond": "C5-C6", "length_angstrom": 1.473}
{"bond": "C6-O7", "length_angstrom": 1.421}
{"bond": "O7-C5", "length_angstrom": 1.454}
{"bond": "C2-H8", "length_angstrom": 1.103}
{"bond": "C3-H9", "length_angstrom": 1.090}
{"bond": "C3-H10", "length_angstrom": 1.095}
{"bond": "Si4-H11", "length_angstrom": 1.477}
{"bond": "Si4-H12", "length_angstrom": 1.476}
{"bond": "C5-H13", "length_angstrom": 1.086}
{"bond": "C6-H14", "length_angstrom": 1.082}
{"bond": "C6-H15", "length_angstrom": 1.083}

{"angle": "O1-C2-C3", "value_degrees": 123.7}
{"angle": "C2-C3-Si4", "value_degrees": 114.8}
{"angle": "C3-Si4-C5", "value_degrees": 110.6}
{"angle": "Si4-C5-C6", "value_degrees": 121.9}
{"angle": "Si4-C5-O7", "value_degrees": 111.9}
{"angle": "C6-C5-O7", "value_degrees": 58.1}
{"angle": "C5-C6-O7", "value_degrees": 60.3}
{"angle": "C6-O7-C5", "value_degrees": 61.6}

O=CC[SiH2]C=O:

{"bond": "O1=C2", "length_angstrom": 1.209}
{"bond": "C2-C3", "length_angstrom": 1.499}
{"bond": "C3-Si4", "length_angstrom": 1.873}
{"bond": "Si4-C5", "length_angstrom": 1.913}
{"bond": "C5=O6", "length_angstrom": 1.218}
{"bond": "C2-H7", "length_angstrom": 1.101}
{"bond": "C3-H8", "length_angstrom": 1.090}
{"bond": "C3-H9", "length_angstrom": 1.091}
{"bond": "Si4-H10", "length_angstrom": 1.474}
{"bond": "Si4-H11", "length_angstrom": 1.476}
{"bond": "C5-H12", "length_angstrom": 1.108}

{"angle": "O1-C2-C3", "value_degrees": 123.3}
{"angle": "C2-C3-Si4", "value_degrees": 111.2}
{"angle": "C3-Si4-C5", "value_degrees": 106.9}
{"angle": "Si4-C5-O6", "value_degrees": 120.2}